Calculated positions (Å), a molecule relaxed and distorted. Atoms in the order of the SMILES, hydrogens last

**CC(C)CSSCc1ccccc1**

1923 meV higher:
atom x y z
C1 -2.025 0.105 1.740
C2 -2.013 -0.416 0.328
C3 -3.341 -1.142 -0.001
C4 -0.894 -1.311 0.165
S5 -0.541 -1.850 -1.566
S6 -0.471 -0.125 -2.719
C7 1.288 0.345 -2.571
C8 1.851 0.667 -1.194
C9 1.292 1.737 -0.526
C10 1.715 1.948 0.808
C11 2.446 1.020 1.432
C12 2.897 -0.064 0.725
C13 2.619 -0.221 -0.541
H14 -2.012 -0.750 2.470
H15 -1.078 0.631 2.008
H16 -2.873 0.663 1.958
H17 -1.946 0.480 -0.350
H18 -3.362 -1.482 -1.027
H19 -4.226 -0.532 0.192
H20 -3.290 -1.964 0.715
H21 0.184 -0.750 0.429
H22 -0.849 -2.249 0.679
H23 1.385 1.358 -3.218
H24 1.928 -0.398 -3.038
H25 0.649 2.443 -1.007
H26 1.306 2.797 1.351
H27 2.776 1.138 2.549
H28 3.558 -0.843 1.359
H29 2.867 -1.206 -1.125

Relaxed:
atom x y z
C1 -1.990 0.100 1.770
C2 -2.014 -0.408 0.333
C3 -3.302 -1.164 0.041
C4 -0.780 -1.268 0.099
S5 -0.515 -1.830 -1.615
S6 -0.439 -0.121 -2.707
C7 1.320 0.370 -2.607
C8 1.770 0.623 -1.203
C9 1.327 1.752 -0.510
C10 1.676 1.946 0.819
C11 2.473 1.011 1.476
C12 2.927 -0.109 0.790
C13 2.578 -0.300 -0.545
H14 -2.027 -0.732 2.475
H15 -1.081 0.671 1.970
H16 -2.848 0.743 1.969
H17 -1.947 0.452 -0.338
H18 -3.339 -1.502 -0.994
H19 -4.170 -0.530 0.226
H20 -3.384 -2.041 0.687
H21 0.119 -0.758 0.439
H22 -0.863 -2.210 0.653
H23 1.367 1.277 -3.214
H24 1.921 -0.401 -3.084
H25 0.690 2.468 -1.014
H26 1.326 2.824 1.345
H27 2.738 1.157 2.513
H28 3.547 -0.838 1.294
H29 2.919 -1.180 -1.073